Vibrations, calculated (isolated molecules, harmonic)

CC(C)(C)[C@]12CCCCCC[C@H]1CCCS2, C15H28S

Vibrational wavenumbers, cm⁻¹: 74, 109, 133, 140, 179, 187, 209, 230, 242, 266, 271, 285, 293, 299, 316, 324, 335, 344, 366, 385, 391, 400, 425, 454, 488, 499, 545, 570, 674, 718, 733, 760, 784, 809, 828, 856, 862, 878, 900, 917, 941, 948, 957, 960, 973, 990, 1018, 1030, 1048, 1054, 1067, 1080, 1103, 1112, 1127, 1137, 1150, 1166, 1197, 1220, 1237, 1239, 1248, 1268, 1274, 1290, 1299, 1300, 1318, 1320, 1330, 1358, 1363, 1371, 1381, 1392, 1392, 1395, 1398, 1401, 1402, 1406, 1430, 1474, 1481, 1483, 1487, 1490, 1492, 1496, 1499, 1500, 1504, 1510, 1514, 1515, 1525, 1535, 3008, 3012, 3015, 3029, 3031, 3032, 3034, 3036, 3040, 3042, 3049, 3050, 3062, 3066, 3072, 3075, 3079, 3088, 3096, 3097, 3103, 3107, 3121, 3126, 3129, 3133, 3137, 3168
Zero-point energy: 11.103 eV
Entropy at 298.15 K (vibrations below 60 cm^-1 counted as 60): 517.6 J/(mol K)
Rotational constants (GHz): 0.632, 0.441, 0.347

CC(C)(C)[C@]12CCCCCC[C@@H]1CCCS2, C15H28S

Vibrational wavenumbers, cm⁻¹: 70, 111, 127, 155, 190, 204, 212, 243, 265, 279, 289, 303, 305, 328, 335, 340, 362, 371, 377, 386, 389, 414, 440, 454, 488, 515, 540, 561, 653, 687, 729, 749, 769, 820, 842, 873, 882, 894, 905, 921, 943, 947, 951, 964, 964, 991, 1019, 1037, 1043, 1057, 1070, 1078, 1104, 1117, 1126, 1134, 1155, 1168, 1182, 1216, 1239, 1244, 1255, 1258, 1266, 1285, 1296, 1300, 1325, 1331, 1354, 1366, 1375, 1380, 1386, 1388, 1392, 1397, 1398, 1398, 1412, 1415, 1427, 1474, 1478, 1483, 1486, 1489, 1494, 1495, 1498, 1504, 1508, 1512, 1515, 1518, 1526, 1536, 3014, 3019, 3021, 3026, 3029, 3032, 3033, 3034, 3036, 3044, 3048, 3054, 3057, 3059, 3064, 3067, 3069, 3074, 3083, 3090, 3102, 3105, 3112, 3118, 3118, 3125, 3132, 3153
Zero-point energy: 11.119 eV
Entropy at 298.15 K (vibrations below 60 cm^-1 counted as 60): 510.6 J/(mol K)
Rotational constants (GHz): 0.626, 0.427, 0.381

CC(C)[C@H]1CC[C@H](C(F)F)C1, C9H16F2

Vibrational wavenumbers, cm⁻¹: 18, 70, 105, 124, 174, 206, 237, 246, 282, 337, 368, 380, 412, 458, 496, 561, 571, 660, 807, 860, 892, 903, 930, 950, 968, 980, 996, 1025, 1066, 1093, 1101, 1119, 1134, 1154, 1175, 1202, 1226, 1234, 1261, 1297, 1303, 1311, 1325, 1343, 1353, 1358, 1369, 1387, 1402, 1406, 1422, 1449, 1494, 1494, 1497, 1502, 1511, 1512, 1520, 2988, 3004, 3021, 3026, 3029, 3030, 3051, 3061, 3076, 3097, 3097, 3102, 3105, 3115, 3117, 3118
Zero-point energy: 6.514 eV
Entropy at 298.15 K (vibrations below 60 cm^-1 counted as 60): 442.6 J/(mol K)
Rotational constants (GHz): 2.316, 0.531, 0.450

NN[C@H]1COc2nn(C/C=N\O)nc2C1, C7H12N6O2

Vibrational wavenumbers, cm⁻¹: 18, 28, 39, 81, 128, 174, 198, 211, 252, 279, 291, 307, 365, 388, 409, 423, 478, 501, 510, 597, 632, 654, 717, 729, 762, 812, 821, 881, 896, 928, 930, 964, 994, 1008, 1063, 1077, 1090, 1103, 1162, 1187, 1199, 1210, 1246, 1277, 1293, 1306, 1324, 1346, 1353, 1366, 1380, 1392, 1402, 1416, 1451, 1458, 1493, 1505, 1512, 1582, 1591, 1675, 1713, 2975, 3036, 3040, 3086, 3089, 3144, 3165, 3200, 3460, 3478, 3588, 3848
Zero-point energy: 5.932 eV
Entropy at 298.15 K (vibrations below 60 cm^-1 counted as 60): 490.3 J/(mol K)
Rotational constants (GHz): 2.264, 0.228, 0.220

N#CCSC[SiH3], C3H7NSSi

Vibrational wavenumbers, cm⁻¹: 40, 71, 132, 143, 174, 262, 357, 501, 532, 559, 725, 744, 805, 839, 888, 940, 947, 961, 968, 1108, 1166, 1214, 1263, 1444, 1458, 2264, 2270, 2274, 2293, 3032, 3070, 3092, 3129
Zero-point energy: 2.459 eV
Entropy at 298.15 K (vibrations below 60 cm^-1 counted as 60): 383.6 J/(mol K)
Rotational constants (GHz): 4.650, 1.136, 0.966